# Calculated geometry (isolated molecules, Å, at the energy minimum)

## Nc1ccc([C@@H]2C=C([N+](=O)[O-])C2)cc1, C10H10N2O2

Rotational constants (GHz): 2.160, 0.291, 0.278

24
C10H10N2O2
N -1.3709 0.7236 4.0255
C -0.9697 0.2946 2.7595
C -0.0824 1.0596 1.9976
C 0.2704 0.6622 0.7175
C -0.2505 -0.5034 0.1530
C 0.1068 -0.9167 -1.2433
C 1.5561 -0.7398 -1.6745
C 1.2095 0.0948 -2.6558
N 1.9964 0.7690 -3.6554
O 1.3828 1.4572 -4.4622
O 3.2094 0.6096 -3.6289
C -0.2654 0.0869 -2.4059
C -1.1329 -1.2610 0.9182
C -1.4915 -0.8727 2.2027
H -0.7061 1.3173 4.4922
H -1.6905 -0.0138 4.6309
H 0.3314 1.9690 2.4141
H 0.9649 1.2695 0.1500
H -0.2663 -1.9210 -1.4458
H 2.4927 -1.1372 -1.3168
H -0.6841 1.0265 -2.0534
H -0.8802 -0.3248 -3.2032
H -1.5478 -2.1724 0.5068
H -2.1818 -1.4771 2.7772

## O=C(O)C1=C[C@@H](c2ccc(Cl)cc2)C1, C11H9ClO2

Rotational constants (GHz): 1.946, 0.225, 0.215

23
C11H9ClO2
O -2.0780 -3.3755 -1.9726
C -2.4033 -2.3033 -1.5283
O -3.6700 -2.0068 -1.1701
C -1.4828 -1.1832 -1.3135
C -1.6272 0.0652 -0.8415
C -0.1670 0.4220 -1.0496
C 0.6350 0.8008 0.1604
C 1.5761 1.8255 0.0983
C 2.3448 2.1663 1.2066
C 2.1646 1.4685 2.3911
Cl 3.1133 1.8809 3.7795
C 1.2311 0.4434 2.4827
C 0.4721 0.1176 1.3673
C -0.0040 -1.0533 -1.5790
H -4.1904 -2.8004 -1.3464
H -2.4666 0.6238 -0.4530
H -0.0193 1.1608 -1.8384
H 1.7138 2.3678 -0.8280
H 3.0732 2.9618 1.1545
H 1.1047 -0.0863 3.4153
H -0.2577 -0.6793 1.4375
H 0.3021 -1.1436 -2.6198
H 0.6357 -1.6727 -0.9531

## O=C(O)C1=C[C@@H](c2ccc([N+](=O)[O-])cc2)C1, C11H9NO4

Rotational constants (GHz): 1.669, 0.200, 0.189

25
C11H9NO4
O -3.6664 2.0552 2.3313
C -3.2456 2.1183 1.2040
O -3.4625 3.1712 0.3899
C -2.4425 1.0725 0.5623
C -1.9002 0.9298 -0.6571
C -1.3344 -0.4450 -0.3561
C 0.1535 -0.6191 -0.4250
C 0.7024 -1.8334 -0.8369
C 2.0778 -2.0218 -0.8728
C 2.8964 -0.9720 -0.4915
N 4.3516 -1.1581 -0.5298
O 5.0523 -0.2139 -0.1961
O 4.7742 -2.2463 -0.8922
C 2.3876 0.2503 -0.0790
C 1.0113 0.4179 -0.0489
C -1.9536 -0.2559 1.0818
H -3.9908 3.8002 0.8969
H -1.8734 1.5531 -1.5391
H -1.8274 -1.2418 -0.9140
H 0.0478 -2.6410 -1.1353
H 2.5163 -2.9542 -1.1908
H 3.0631 1.0415 0.2052
H 0.5975 1.3664 0.2672
H -2.7246 -0.9752 1.3512
H -1.2104 -0.1986 1.8749

## O=C(O)C1=C[C@@H](c2ccncc2)C1, C10H9NO2

Rotational constants (GHz): 2.397, 0.367, 0.352

22
C10H9NO2
O -3.7859 -1.3561 1.2825
C -3.0094 -1.6296 0.4024
O -3.3638 -2.2965 -0.7153
C -1.5857 -1.2802 0.4167
C -0.5683 -1.4836 -0.4346
C 0.4516 -0.8072 0.4624
C 1.1390 0.4111 -0.0753
C 0.4506 1.3610 -0.8279
C 1.1258 2.4857 -1.2806
N 2.4191 2.7260 -1.0425
C 3.0724 1.8118 -0.3240
C 2.4851 0.6538 0.1744
C -0.7548 -0.5541 1.4446
H -4.3084 -2.4770 -0.6327
H -0.4889 -1.9531 -1.4043
H 1.1863 -1.4986 0.8762
H -0.5978 1.2285 -1.0612
H 0.6055 3.2325 -1.8665
H 4.1193 2.0136 -0.1371
H 3.0748 -0.0478 0.7491
H -0.6694 -1.0386 2.4153
H -0.9972 0.4983 1.5783

## O=C(O)[C@@H]1C=C(S)C1, C5H6O2S

Rotational constants (GHz): 4.860, 0.843, 0.793

14
C5H6O2S
O -0.6379 -2.2585 -0.4012
C -0.0065 -1.6763 0.4407
O 0.1786 -2.1703 1.6836
C 0.6444 -0.3313 0.2959
C -0.1322 0.8088 0.9386
C -0.3305 1.4303 -0.2350
S -1.0589 2.9498 -0.6674
C 0.4030 0.3923 -1.0577
H -0.2869 -3.0155 1.7116
H 1.6890 -0.3995 0.5999
H -0.3939 1.0159 1.9644
H -1.1664 2.6780 -1.9718
H 1.3086 0.7491 -1.5459
H -0.2104 -0.1729 -1.7555

## O=C(O)CC1=C[C@@H](C(F)(F)F)C1, C7H7F3O2

Rotational constants (GHz): 2.802, 0.383, 0.372

19
C7H7F3O2
O 2.3277 0.4109 1.6728
C 1.6318 1.3903 1.6787
O 1.9697 2.5257 2.3220
C 0.2985 1.5372 0.9901
C -0.1226 0.3004 0.2864
C -1.1850 -0.5088 0.3878
C -0.6975 -1.4488 -0.6925
C -1.5598 -1.5561 -1.9165
F -0.9498 -2.2528 -2.8850
F -1.8735 -0.3612 -2.4310
F -2.7143 -2.1820 -1.6455
C 0.5320 -0.4977 -0.8227
H 2.8274 2.3611 2.7333
H 0.3876 2.3732 0.2921
H -0.4391 1.8349 1.7357
H -2.0673 -0.5191 1.0107
H -0.4588 -2.4609 -0.3685
H 0.6094 0.0087 -1.7840
H 1.4836 -0.9550 -0.5640